Reaction enthalpies from bond strengths (computed, gas phase, 298.15 K, bond dissociation enthalpies in kJ/mol, ±1.9 kJ/mol)

CN(CCl)[N+](=O)[O-] + C (methane) -> CCl (chloromethane) + CN(C)[N+](=O)[O-]
Broken: Cl-C in CN(CCl)[N+](=O)[O-] 323.3, C-H in C (methane) 438.0
Formed: Cl-C in CCl (chloromethane) 349.7, C-H in CN(C)[N+](=O)[O-] 389.5
ΔH = 761.3 - 739.2 = 22.1 kJ/mol